Conformers of C[C@@H]1C[C@]1(OCc1cnnc(NOC(C)(C)C)n1)C(F)F (computed, isolated molecules, atoms numbered as in the SMILES, hydrogens last, ±0.004 eV)

conformer	shape	energy above the lowest (eV)
1	C3-C4-O5-C6 -66°; C4-O5-C6-C7 119°; O5-C6-C7-C8 141°; N10-C11-N12-O13 154°; C11-N12-O13-C14 122°	0.000
2	C3-C4-O5-C6 -59°; C4-O5-C6-C7 107°; O5-C6-C7-C8 8°; N10-C11-N12-O13 -150°; C11-N12-O13-C14 -122°	0.011
3	C3-C4-O5-C6 -64°; C4-O5-C6-C7 -174°; O5-C6-C7-C8 6°; N10-C11-N12-O13 -147°; C11-N12-O13-C14 -124°	0.022
4	C3-C4-O5-C6 -70°; C4-O5-C6-C7 167°; O5-C6-C7-C8 -5°; N10-C11-N12-O13 -32°; C11-N12-O13-C14 120°	0.049
5	C3-C4-O5-C6 -85°; C4-O5-C6-C7 60°; O5-C6-C7-C8 75°; N10-C11-N12-O13 149°; C11-N12-O13-C14 124°	0.062